Computed effects of one substituent (isolated molecules, 298.15 K, ±2 kJ/mol)

Bond dissociation enthalpy:

substituent: molecule | product | bond dissociation enthalpy (kJ/mol)
methylthio: C#CCC(C)OC(=O)CSC | C#CCC(C)[O] + CSC[C]=O | 420
H: C#CCC(C)OC(C)=O | C#CCC(C)[O] + C[C]=O | 421
2-thienyl: C#CCC(C)OC(=O)Cc1cccs1 | C#CCC(C)[O] + O=[C]Cc1cccs1 | 423
acetoxy: C#CCC(C)OC(=O)COC(C)=O | C#CCC(C)[O] + CC(=O)OC[C]=O | 423
dihydroxyboryl: C#CCC(C)OC(=O)CB(O)O | C#CCC(C)[O] + O=[C]CB(O)O | 428

Deprotonation enthalpy:

substituent: molecule | product | deprotonation enthalpy (kJ/mol)
dihydroxyboryl: CC(=O)OC(=O)CB(O)O | [CH2-]C(=O)OC(=O)CB(O)O | 1433
4-cyanophenyl: CC(=O)OC(=O)Cc1ccc(C#N)cc1 | [CH2-]C(=O)OC(=O)Cc1ccc(C#N)cc1 | 1442
acetamido: CC(=O)NCC(=O)OC(C)=O | [CH2-]C(=O)OC(=O)CNC(C)=O | 1461
silyl: CC(=O)OC(=O)C[SiH3] | [CH2-]C(=O)OC(=O)C[SiH3] | 1469
aminomethyl: CC(=O)OC(=O)CCN | [CH2-]C(=O)OC(=O)CCN | 1480